**Calculated conformers (gas phase, atoms numbered as in the SMILES, hydrogens last, from a machine-learned potential, ±0.1 kcal/mol)**

**C[S@@](=O)c1ccc(S)o1**

conformer,shape,energy above the lowest (kcal/mol)
1,C1-S2-C4-C5 -119°; C6-C7-S8-H15 -113°,0.00
2,C1-S2-C4-C5 138°; C6-C7-S8-H15 118°,0.37
3,C1-S2-C4-C5 133°; C6-C7-S8-H15 -116°,0.75
4,C1-S2-C4-C5 -119°; C6-C7-S8-H15 0°,1.93

**C[S@@](=O)c1ccc([N+](=O)[O-])o1**

conformer,shape,energy above the lowest (kcal/mol)
1,C1-S2-C4-C5 -121°; C6-C7-N8-O9 178°,0.00
2,C1-S2-C4-C5 140°; C6-C7-N8-O9 2°,1.10

**CSc1ccc(Br)o1**

conformer,shape,energy above the lowest (kcal/mol)
1,C1-S2-C3-C4 0°,0.00
2,C1-S2-C3-C4 180°,0.69

**CSc1ccc(C)o1**

conformer,shape,energy above the lowest (kcal/mol)
1,C1-S2-C3-C4 -1°,0.00
2,C1-S2-C3-C4 180°,1.03

**CSc1ccc(Cc2ccccc2)o1**

conformer,shape,energy above the lowest (kcal/mol)
1,C1-S2-C3-C4 114°; C5-C6-C7-C8 2°; C6-C7-C8-C9 93°,0.00
2,C1-S2-C3-C4 117°; C5-C6-C7-C8 -113°; C6-C7-C8-C9 75°,0.23
3,C1-S2-C3-C4 109°; C5-C6-C7-C8 64°; C6-C7-C8-C9 -115°,1.44
4,C1-S2-C3-C4 -1°; C5-C6-C7-C8 -113°; C6-C7-C8-C9 -100°,1.79

**CSc1ccc(F)o1**

conformer,shape,energy above the lowest (kcal/mol)
1,C1-S2-C3-C4 109°,0.00
2,C1-S2-C3-C4 179°,3.04